## Enthalpies of isomers (computed, gas phase, 298.15 K)

### C9H8F3N3O2 (±3 kJ/mol)

isomer,relative enthalpy (kJ/mol)
C#CONc1ccc(OC(F)(F)F)c(NC)n1,423.9
ONc1ccc2cn(COC(F)(F)F)nc2c1,245.3
O=C(O)[C@H]1C[C@H]1Cc1cc(C(F)(F)F)nnn1,229.5
Cc1ncc2c(n1)NC[C@]2(C=O)OC(F)(F)F,52.7
Cc1c(C(F)(F)F)[nH]c(C(=O)OCN)c1C#N,0.0

### C15H16N5O2PS (±1.4 kJ/mol)

isomer,relative enthalpy (kJ/mol)
C=C/C(=N/c1ccc(P(C)C)nc1)c1cnc(SC(=O)OC)nn1,0.6
C=C/C(=N\c1ccc(P(C)C)nc1)c1cnc(SC(=O)OC)nn1,0.0

### C7H8F3NO (±0.9 kJ/mol)

isomer,relative enthalpy (kJ/mol)
C#CCN(C)/C=C\OC(F)(F)F,3.4
C#CCN(C)/C=C/OC(F)(F)F,0.0